# Bonds broken and formed (computed, gas phase, 298.15 K, bond dissociation enthalpies in kcal/mol, machine-learned potential, ±0.6 kcal/mol)

CS(=O)(=O)c1ccnc(S(C)(=O)=O)n1 + CCl (chloromethane) → CS(C)(=O)=O (dimethyl sulfone) + CS(=O)(=O)c1nccc(Cl)n1; broken S-C in CS(=O)(=O)c1ccnc(S(C)(=O)=O)n1 74.5, C-Cl in CCl (chloromethane) 83.6; formed S-C in CS(C)(=O)=O (dimethyl sulfone) 72.3, C-Cl in CS(=O)(=O)c1nccc(Cl)n1 92.4; ΔH 158.1 - 164.7 = -6.6 kcal/mol

CS(=O)(=O)c1nccc(N)n1 + ClCl (chlorine) → Nc1ccnc(S(=O)(=O)CCl)n1 + Cl (hydrogen chloride); broken C-H in CS(=O)(=O)c1nccc(N)n1 104.9, Cl-Cl in ClCl (chlorine) 57.8; formed C-Cl in Nc1ccnc(S(=O)(=O)CCl)n1 82.4, H-Cl in Cl (hydrogen chloride) 103.0; ΔH 162.7 - 185.4 = -22.7 kcal/mol